Reaction thermochemistry, calculated (isolated molecules, 298.15 K, ±1.8 to 4 kJ/mol)

reaction,type,ΔH (kJ/mol)
NC1C2C=CC12 + ClCl ⇌ NC1C2C=CC12Cl + Cl,chlorination of a saturated carbon,-120.6
NC1C2C=CC12 + [H][H] ⇌ NC1CC=CC1,opening of the three-membered ring with hydrogen,-290.7
NC1C2C=CC12 + Br ⇌ NC1C2CC(Br)C12,addition of hydrogen bromide to the C=C bond,-128.8
NC1C2C=CC12 + O ⇌ NC1C2CC(O)C12,addition of water to the C=C bond,-109.7
O=C(O)C1C2C=CC21 + BrBr ⇌ O=C(O)C1C2C(Br)C(Br)C12,addition of bromine to the C=C bond,-182.3
O=C(O)C1C2C=CC21 + Cl ⇌ O=C(O)C1C2CC(Cl)C21,addition of hydrogen chloride to the C=C bond,-128.5
O=C(O)C1C2C=CC21 + C ⇌ CC1C2C=CC12 + O=CO,exchange of groups with methane,35.8
O=C(O)C1C2C=CC21 + CO ⇌ COC(=O)C1C2C=CC21 + O,esterification with methanol,-21.1
O=CC1C2C=CC12 + O ⇌ O=CC1C2CC(O)C12,addition of water to the C=C bond,-108.9
O=CC1C2C=CC12 + NO ⇌ ON=CC1C2C=CC21 + O,oxime formation,-53.8
O=CC1C2C=CC12 + O ⇌ OC(O)C1C2C=CC21,hydration of the carbonyl group,-28.0
O=CC1C2C=CC12 + [H][H] ⇌ OCC1C2C=CC21,hydrogenation of the C=O bond,-72.3
O=[N+]([O-])c1ccc(C2C3C=CC32)cc1 + 3 [H][H] ⇌ Nc1ccc(C2C3C=CC32)cc1 + 2 O,reduction of the nitro group with hydrogen,-454.6
O=[N+]([O-])c1ccc(C2C3C=CC32)cc1 + ClCl ⇌ O=[N+]([O-])c1ccc(C2C3C=CC32)c(Cl)c1 + Cl,chlorination of the aromatic ring,-115.6
O=[N+]([O-])c1ccc(C2C3C=CC32)cc1 + ClCl ⇌ O=[N+]([O-])c1ccc(C2C3C=CC32Cl)cc1 + Cl,chlorination of a saturated carbon,-113.3
O=[N+]([O-])c1ccc(C2C3C=CC32)cc1 + O[N+](=O)[O-] ⇌ O=[N+]([O-])c1ccc(C2C3C=CC32)c([N+](=O)[O-])c1 + O,nitration of the aromatic ring with nitric acid,-105.7